Bond dissociation enthalpy by substituent (calculated, isolated molecules, 298.15 K, from a machine-learned potential, ±2 kJ/mol):

substituent,molecule,product,bond dissociation enthalpy (kJ/mol)
nitro,C#CCCCC[N+](=O)[O-],C#CCC[CH2] + [CH2][N+](=O)[O-],383
methyl,C#CCCCCC,C#CCC[CH2] + [CH2]C,371
benzyl,C#CCCCCCc1ccccc1,C#CCC[CH2] + [CH2]Cc1ccccc1,376
fluoromethyl,C#CCCCCCF,C#CCC[CH2] + [CH2]CF,378
methylsulfonyl,C#CCCCCS(C)(=O)=O,C#CCC[CH2] + [CH2]S(C)(=O)=O,391

substituent,molecule,product,bond dissociation enthalpy (kJ/mol)
methoxycarbonyl,COC(=O)N1CCN(OC(C)=O)CC1,COC(=O)N1[CH]CN(OC(C)=O)CC1 + [H],397
phenyl,CC(=O)ON1CCN(c2ccccc2)CC1,CC(=O)ON1C[CH]N(c2ccccc2)CC1 + [H],382
ethynyl,C#CN1CCN(OC(C)=O)CC1,C#CN1[CH]CN(OC(C)=O)CC1 + [H],396
methylthio,CSN1CCN(OC(C)=O)CC1,CSN1[CH]CN(OC(C)=O)CC1 + [H],394
cyclopropyl,CC(=O)ON1CCN(C2CC2)CC1,CC(=O)ON1C[CH]N(C2CC2)CC1 + [H],392

substituent,molecule,product,bond dissociation enthalpy (kJ/mol)
2-furyl,O=C(Cc1ccco1)SCC1CC1,O=C(Cc1ccco1)S[CH]C1CC1 + [H],395
amino,NCC(=O)SCC1CC1,NCC(=O)S[CH]C1CC1 + [H],392
methoxymethyl,COCCC(=O)SCC1CC1,COCCC(=O)S[CH]C1CC1 + [H],391
H,CC(=O)SCC1CC1,CC(=O)S[CH]C1CC1 + [H],391
methylthio,CSCC(=O)SCC1CC1,CSCC(=O)S[CH]C1CC1 + [H],391